## Bond dissociation enthalpies of CON1CCN(S)CC1 (calculated, isolated molecules, 298.15 K, machine-learned potential, ±2 kJ/mol)

| bond | radicals formed | bond dissociation enthalpy (kJ/mol) |
| --- | --- | --- |
| C-O | methyl radical ([CH3]) + [O]N1CCN(S)CC1 | 230 |
| N-O | methoxy radical (C[O]) + SN1CC[N]CC1 | 233 |
| N-S | CON1CC[N]CC1 + sulfanyl radical ([SH]) | 262 |
| C-H | [CH2]ON1CCN(S)CC1 + hydrogen atom ([H]) | 415 |
| C-H | CON1[CH]CN(S)CC1 + hydrogen atom ([H]) | 403 |
| C-H | CON1C[CH]N(S)CC1 + hydrogen atom ([H]) | 396 |
| S-H | CON1CCN([S])CC1 + hydrogen atom ([H]) | 297 |